Computed geometry (gas phase, Å, at the energy minimum)

19
C6H11OP
H -0.24 0.41 1.76
C 0.21 2.32 0.80
C 1.26 -2.29 -1.03
O -0.14 2.76 3.14
H 0.45 2.79 -0.15
H -1.61 -2.94 -1.72
H 1.17 -3.36 -1.22
H -1.09 -1.41 -2.45
H -0.30 1.82 3.18
H 0.29 0.53 -1.23
C 0.06 0.09 -0.27
P -0.24 -1.69 -0.15
H 2.14 -2.14 -0.40
C -1.44 -1.88 -1.53
H 0.32 4.19 1.80
C 0.14 3.12 1.87
C -0.01 0.89 0.81
H 1.41 -1.78 -1.98
H -2.39 -1.43 -1.24

Structure: CP(C)/C=C/C=C\O

19
C6H11OP
C 0.70 0.31 0.50
H -0.80 1.96 2.29
C -1.54 1.37 1.75
H -1.76 0.47 2.32
C 0.55 -1.84 -0.75
H 0.17 3.10 0.17
C 1.16 -2.98 -1.10
H -1.40 3.19 -0.65
O 0.64 -3.95 -1.88
H 1.31 0.94 1.14
H 2.22 -1.12 0.41
C -0.50 2.59 -0.53
H -2.46 1.96 1.67
H -0.45 -1.63 -1.09
P -0.96 0.91 0.07
H -0.00 2.51 -1.49
H -0.25 -3.70 -2.15
C 1.21 -0.86 0.09
H 2.16 -3.23 -0.78

Structure: CP(C)/C=C\C=C\O